## Reaction energies (calculated, isolated molecules, 298.15 K, ±0.6 kcal/mol)

| reaction | type | reaction enthalpy (kcal/mol) | ΔG (kcal/mol) | log10 K |
| --- | --- | --- | --- | --- |
| ON=Cn1cccn1 + ClCl (chlorine) → ON=Cn1cc(Cl)cn1 + Cl (hydrogen chloride) | chlorination of the aromatic ring | -25.4 | -25.1 | 18.4 |
| ON=Cn1cccn1 + [H][H] (hydrogen) → ONCn1cccn1 | hydrogenation of the C=N bond | -16.2 | -7.9 | 5.8 |
| C=CCCOCOCC + Br (hydrogen bromide) → CCOCOCCC(C)Br | addition of hydrogen bromide to the C=C bond | -18.4 | -6.7 | 4.9 |
| C=CCCOCOCC + Cl (hydrogen chloride) → CCOCOCCCCCl | addition of hydrogen chloride to the C=C bond | -15.7 | -4.5 | 3.3 |
| NC1COC(=O)C1S + ClCl (chlorine) → NC1(Cl)COC(=O)C1S + Cl (hydrogen chloride) | chlorination of a saturated carbon | -34.0 | -33.2 | 24.4 |
| NC1COC(=O)C1S + ClCl (chlorine) → NC1C(Cl)OC(=O)C1S + Cl (hydrogen chloride) | chlorination of a saturated carbon | -31.0 | -30.4 | 22.3 |
| CC(=O)C=COC(C)=O + [H][H] (hydrogen) → CC(=O)CCOC(C)=O | hydrogenation of the C=C bond | -27.3 | -19.0 | 13.9 |
| CC(=O)C=COC(C)=O + O (water) → CC(=O)OCC(O)C(C)=O | addition of water to the C=C bond | -9.8 | 2.1 | -1.6 |